Conformers, computed (gas phase, atoms numbered as in the SMILES, hydrogens last, ±0.1 kcal/mol)

CP(C)[C@@H]1C[C@H](OC(=O)c2cscn2)N[C@@H]1/C(=N/O)C(F)(F)CN:

conformer: shape, ΔE (kcal/mol)
1: C1-P2-C4-C5 179°; C5-C6-O7-C8 71°; C6-O7-C8-O9 5°; O7-C8-C10-C11 6°; N15-C16-C17-N18 -103°, 0.00
2: C1-P2-C4-C5 -65°; C5-C6-O7-C8 71°; C6-O7-C8-O9 -3°; O7-C8-C10-C11 175°; N15-C16-C17-N18 121°, 0.67
3: C1-P2-C4-C5 -66°; C5-C6-O7-C8 72°; C6-O7-C8-O9 -3°; O7-C8-C10-C11 179°; N15-C16-C17-N18 111°, 1.10
4: C1-P2-C4-C5 23°; C5-C6-O7-C8 75°; C6-O7-C8-O9 -1°; O7-C8-C10-C11 0°; N15-C16-C17-N18 -59°, 2.38
5: C1-P2-C4-C5 -161°; C5-C6-O7-C8 151°; C6-O7-C8-O9 -4°; O7-C8-C10-C11 -179°; N15-C16-C17-N18 128°, 3.73

CC(=O)CCC(=O)NCc1ccncc1:

1: C1-C2-C4-C5 169°; C2-C4-C5-C6 -64°; C4-C5-C6-O7 -31°; C5-C6-N8-C9 -176°; C6-N8-C9-C10 104°, 0.00
2: C1-C2-C4-C5 180°; C2-C4-C5-C6 80°; C4-C5-C6-O7 96°; C5-C6-N8-C9 177°; C6-N8-C9-C10 95°; hydrogen bond N8-H···O3 2.12 Å, 1.27
3: C1-C2-C4-C5 -167°; C2-C4-C5-C6 65°; C4-C5-C6-O7 36°; C5-C6-N8-C9 179°; C6-N8-C9-C10 98°, 1.50
4: C1-C2-C4-C5 -157°; C2-C4-C5-C6 65°; C4-C5-C6-O7 19°; C5-C6-N8-C9 -176°; C6-N8-C9-C10 89°, 1.62

Cc1cc(Br)c2cncnc2c1C(=O)O:

1: C11-C12-C13-O14 -180°; C12-C13-O15-H22 0°; hydrogen bond O15-H···N10 1.67 Å, 0.00
2: C11-C12-C13-O14 -113°; C12-C13-O15-H22 -178°, 3.89

NCc1cnc[nH]1:

1: H8-N1-C2-C3 -69°; N1-C2-C3-C4 141°, 0.00
2: H8-N1-C2-C3 -55°; N1-C2-C3-C4 104°, 2.27
3: H8-N1-C2-C3 58°; N1-C2-C3-C4 70°, 3.97